**Conformers, calculated (isolated molecules, atoms numbered as in the SMILES, hydrogens last, ±0.4 kJ/mol)**

C[Si](C)(C)[C@@H]1C=CCC[C@@H]1CN:

| conformer | shape | energy above the lowest (kJ/mol) |
| --- | --- | --- |
| 1 | C1-Si2-C5-C6 -42°; C9-C10-C11-N12 174°; C10-C11-N12-H32 -58° | 0.0 |
| 2 | C1-Si2-C5-C6 -161°; C9-C10-C11-N12 66°; C10-C11-N12-H32 67° | 1.1 |
| 3 | C1-Si2-C5-C6 -159°; C9-C10-C11-N12 -49°; C10-C11-N12-H32 -172° | 3.4 |
| 4 | C1-Si2-C5-C6 51°; C9-C10-C11-N12 56°; C10-C11-N12-H32 171° | 4.4 |
| 5 | C1-Si2-C5-C6 -178°; C9-C10-C11-N12 156°; C10-C11-N12-H32 174° | 6.4 |

C[Si](C)(C)[C@@H]1C=CCC[C@H]1CN:

| conformer | shape | energy above the lowest (kJ/mol) |
| --- | --- | --- |
| 1 | C1-Si2-C5-C6 68°; C9-C10-C11-N12 -170°; C10-C11-N12-H32 70° | 0.0 |
| 2 | C1-Si2-C5-C6 -173°; C9-C10-C11-N12 -57°; C10-C11-N12-H32 -56° | 2.3 |
| 3 | C1-Si2-C5-C6 64°; C9-C10-C11-N12 -57°; C10-C11-N12-H32 -169° | 2.7 |
| 4 | C1-Si2-C5-C6 66°; C9-C10-C11-N12 -169°; C10-C11-N12-H32 169° | 4.4 |
| 5 | C1-Si2-C5-C6 -60°; C9-C10-C11-N12 -65°; C10-C11-N12-H32 60° | 4.5 |

Clc1ccc(C[C@@H](Cl)[C@@H]2CO2)cc1:

| conformer | shape | energy above the lowest (kJ/mol) |
| --- | --- | --- |
| 1 | C4-C5-C6-C7 91°; C5-C6-C7-Cl8 -67°; C6-C7-C9-C10 136° | 0.0 |
| 2 | C4-C5-C6-C7 83°; C5-C6-C7-Cl8 68°; C6-C7-C9-C10 144° | 1.1 |
| 3 | C4-C5-C6-C7 94°; C5-C6-C7-Cl8 174°; C6-C7-C9-C10 153° | 5.4 |
| 4 | C4-C5-C6-C7 86°; C5-C6-C7-Cl8 -67°; C6-C7-C9-C10 -98° | 9.5 |

Clc1ccc(C[C@@H](Cl)[C@H]2CO2)cc1:

| conformer | shape | energy above the lowest (kJ/mol) |
| --- | --- | --- |
| 1 | C4-C5-C6-C7 102°; C5-C6-C7-Cl8 173°; C6-C7-C9-C10 92° | 0.0 |
| 2 | C4-C5-C6-C7 95°; C5-C6-C7-Cl8 176°; C6-C7-C9-C10 -133° | 1.6 |
| 3 | C4-C5-C6-C7 75°; C5-C6-C7-Cl8 67°; C6-C7-C9-C10 -26° | 2.5 |
| 4 | C4-C5-C6-C7 89°; C5-C6-C7-Cl8 -70°; C6-C7-C9-C10 87° | 4.3 |
| 5 | C4-C5-C6-C7 84°; C5-C6-C7-Cl8 65°; C6-C7-C9-C10 -138° | 5.5 |

O=C(O)[C@H]1C=C[C@@H]([N+](=O)[O-])C=C1:

| conformer | shape | energy above the lowest (kJ/mol) |
| --- | --- | --- |
| 1 | O1-C2-O3-H13 180°; O1-C2-C4-C5 118°; C6-C7-N8-O9 -119°; hydrogen bond O3-H···O10 1.90 Å | 0.0 |
| 2 | O1-C2-O3-H13 1°; O1-C2-C4-C5 -130°; C6-C7-N8-O9 12° | 2.3 |
| 3 | O1-C2-O3-H13 178°; O1-C2-C4-C5 -8°; C6-C7-N8-O9 116° | 28.9 |

O=C(O)[C@H]1C=C[C@H]([N+](=O)[O-])C=C1:

| conformer | shape | energy above the lowest (kJ/mol) |
| --- | --- | --- |
| 1 | O1-C2-O3-H13 0°; O1-C2-C4-C5 -130°; C6-C7-N8-O9 71° | 0.0 |
| 2 | O1-C2-O3-H13 180°; O1-C2-C4-C5 117°; C6-C7-N8-O9 -63° | 20.5 |
| 3 | O1-C2-O3-H13 177°; O1-C2-C4-C5 -11°; C6-C7-N8-O9 -72° | 26.0 |